A distorted molecule: calculated positions (Å) and forces (eV/Å, ±0.009); atoms in the order of the SMILES, hydrogens last

## CP(C)[C@H]1CC[C@H]([SiH3])C1=O

Energy above the relaxed shape: 0.523 eV

atom x y z Fx Fy Fz
C1 -2.174 1.999 0.878 -0.006 -0.012 0.006
P2 -0.342 1.936 0.882 -0.013 0.011 -0.005
C3 -0.009 3.176 -0.434 0.029 -0.009 0.007
C4 -0.067 0.405 -0.121 0.026 -0.026 0.024
C5 1.370 0.236 -0.623 0.008 -0.005 0.014
C6 1.552 -1.282 -0.762 0.037 -0.008 -0.029
C7 0.786 -1.866 0.432 0.095 -0.072 -0.019
Si8 0.116 -3.606 0.209 1.945 -1.506 -0.695
C9 -0.327 -0.862 0.689 -0.059 0.018 -0.032
O10 -1.276 -1.045 1.416 0.001 -0.019 0.007
H11 -2.579 1.923 -0.133 0.005 0.003 0.009
H12 -2.497 2.942 1.319 0.003 -0.006 -0.004
H13 -2.559 1.178 1.480 0.002 0.014 -0.007
H14 1.055 3.204 -0.665 -0.021 0.002 0.003
H15 -0.569 2.964 -1.347 -0.004 -0.001 -0.002
H16 -0.297 4.160 -0.066 0.002 0.002 -0.002
H17 -0.771 0.391 -0.962 -0.017 0.000 -0.012
H18 2.065 0.619 0.129 -0.002 0.002 -0.006
H19 1.557 0.769 -1.553 -0.001 -0.001 0.002
H20 2.598 -1.582 -0.777 -0.031 0.005 0.004
H21 1.101 -1.618 -1.700 0.002 0.002 0.007
H22 1.416 -1.852 1.329 0.003 -0.006 -0.001
H23 1.449 -4.669 -0.281 -2.144 1.713 0.785
H24 -0.889 -3.579 -0.872 0.069 -0.055 -0.015
H25 -0.487 -4.119 1.449 0.073 -0.049 -0.037